Computed effects of one substituent (gas phase, 298.15 K, ±0.6 kcal/mol):

Bond dissociation enthalpy

substituent	molecule	product	bond dissociation enthalpy (kcal/mol)
formyl	NCCOC(=O)c1cccc(C=O)c1	NCCOC(=O)c1[c]ccc(C=O)c1 + [H]	113.6
aminomethyl	NCCOC(=O)c1cccc(CN)c1	NCCOC(=O)c1[c]ccc(CN)c1 + [H]	113.8
methoxycarbonyl	COC(=O)c1cccc(C(=O)OCCN)c1	COC(=O)c1cc[c]c(C(=O)OCCN)c1 + [H]	113.8
acetoxy	CC(=O)Oc1cccc(C(=O)OCCN)c1	CC(=O)Oc1cc[c]c(C(=O)OCCN)c1 + [H]	114.1
dimethylamino	CN(C)c1cccc(C(=O)OCCN)c1	CN(C)c1cc[c]c(C(=O)OCCN)c1 + [H]	114.4

Deprotonation enthalpy

substituent	molecule	product	deprotonation enthalpy (kcal/mol)
trifluoromethyl	C#Cc1ccc(C(F)(F)F)[nH]1	C#Cc1ccc(C(F)(F)F)[n-]1	335.3
aminomethyl	C#Cc1ccc(CN)[nH]1	C#Cc1ccc(CN)[n-]1	347.6
tert-butyl	C#Cc1ccc(C(C)(C)C)[nH]1	C#Cc1ccc(C(C)(C)C)[n-]1	348.0
isopropyl	C#Cc1ccc(C(C)C)[nH]1	C#Cc1ccc(C(C)C)[n-]1	348.7
H	C#Cc1ccc[nH]1	C#Cc1ccc[n-]1	350.3